Calculated proton affinities of OCC1C2C(Cl)C12 (gas phase, 298.15 K, ±1.8 kJ/mol):

| ion formed | atom | proton affinity (kJ/mol) |
| --- | --- | --- |
| [OH2+]CC1C2C(Cl)C12 | O | 773.8 |